# Reaction energies (calculated, gas phase, 298.15 K, from a machine-learned potential, ±0.6 kcal/mol)

reaction: type | reaction enthalpy (kcal/mol)
CSc1cc(N)n[nH]1 + hydrogen peroxide, OO = CS(=O)c1cc(N)n[nH]1 + water, O: oxidation of the sulfur atom with hydrogen peroxide | -49.4
CSc1cc(N)n[nH]1 + chlorine, ClCl = Nc1cc(SCCl)[nH]n1 + hydrogen chloride, Cl: chlorination of a saturated carbon | -27.3
CSc1cc(N)n[nH]1 + chlorine, ClCl = CSc1[nH]nc(N)c1Cl + hydrogen chloride, Cl: chlorination of the aromatic ring | -27.6
CSc1cc(N)n[nH]1 + nitric acid, O[N+](=O)[O-] = CSc1[nH]nc(N)c1[N+](=O)[O-] + water, O: nitration of the aromatic ring with nitric acid | -31.6
COC(=O)C1CC(S)CO1 + methane, C = CC1CC(S)CO1 + methyl formate, COC=O: exchange of groups with methane | 5.7
COC(=O)C1CC(S)CO1 + chlorine, ClCl = COC(=O)C1CC(S)(Cl)CO1 + hydrogen chloride, Cl: chlorination of a saturated carbon | -27.8
COC(=O)C1CC(S)CO1 + water, O = methanol, CO + O=C(O)C1CC(S)CO1: hydrolysis of the C(=O)-O bond | 4.4
COC(=O)C1CC(S)CO1 + chlorine, ClCl = COC(=O)C1CC(S)C(Cl)O1 + hydrogen chloride, Cl: chlorination of a saturated carbon | -35.1
CCCC(C)CC(=O)O + methylamine, CN = CCCC(C)CC(=O)NC + water, O: condensation of the acid with methylamine | -6.3
CCCC(C)CC(=O)O + chlorine, ClCl = CCCC(C)C(Cl)C(=O)O + hydrogen chloride, Cl: chlorination of a saturated carbon | -25.7
CCCC(C)CC(=O)O + chlorine, ClCl = CC(Cl)CC(C)CC(=O)O + hydrogen chloride, Cl: chlorination of a saturated carbon | -32.0
CCCC(C)CC(=O)O = CCCC(C)C + carbon dioxide, O=C=O: loss of carbon dioxide | -6.5
CCCC(C)CC(=O)O + methanol, CO = CCCC(C)CC(=O)OC + water, O: esterification with methanol | -4.8
CCCC(C)CC(=O)O + methane, C = CCCC(C)CC + formic acid, O=CO: exchange of groups with methane | 10.7
CCCC(C)CC(=O)O + methane, C = ethane, CC + CCCCCC(=O)O: exchange of groups with methane | 3.8